Proton affinities, calculated (isolated molecules, 298.15 K, ±0.02 eV)

**CC(C)C1=NOCC1**

| ion formed | atom | proton affinity (eV) |
| --- | --- | --- |
| CC(C)C1=[NH+]OCC1 | N | 9.316 |
| CC(C)C1=N[OH+]CC1 | O | 8.457 |

**C#CCOC(=O)C(O)S**

| ion formed | atom | proton affinity (eV) |
| --- | --- | --- |
| C#CCOC(=[OH+])C(O)S | O | 8.553 |
| C#CCOC(=O)C(O)[SH2+] | S | 8.052 |
| C#CC[OH+]C(=O)C(O)S | O | 7.743 |

**OC1CCNCS1**

| ion formed | atom | proton affinity (eV) |
| --- | --- | --- |
| OC1CC[NH2+]CS1 | N | 9.716 |
| OC1CCNC[SH+]1 | S | 8.927 |

**CP(C)c1ccc[nH]1**

| ion formed | atom | proton affinity (eV) |
| --- | --- | --- |
| C[PH+](C)c1ccc[nH]1 | P | 9.887 |

**NCC1CC(CO)CO1**

| ion formed | atom | proton affinity (eV) |
| --- | --- | --- |
| [NH3+]CC1CC(CO)CO1 | N | 10.060 |

**NNC1CCNCN1**

| ion formed | atom | proton affinity (eV) |
| --- | --- | --- |
| NNC1CCNC[NH2+]1 | N | 10.115 |

**COC(O)CC1CO1**

| ion formed | atom | proton affinity (eV) |
| --- | --- | --- |
| COC(O)CC1C[OH+]1 | O | 8.992 |